## Reaction enthalpies from bond strengths (computed, gas phase, 298.15 K, bond dissociation enthalpies in kJ/mol, ±2 kJ/mol)

C=CCC=CC(O)Oc1ccccc1 + Br (hydrogen bromide) → C=CCC=CBr + OCOc1ccccc1: ΔH 39 kJ/mol
  broken: C-C in C=CCC=CC(O)Oc1ccccc1 417, Br-H in Br (hydrogen bromide) 365
  formed: C-Br in C=CCC=CBr 339, C-H in OCOc1ccccc1 404

CC#CC(O)C=CCC(=O)O + C (methane) → CC(O)C=CCC(=O)O + C#CC (propyne): ΔH 9 kJ/mol
  broken: C-C in CC#CC(O)C=CCC(=O)O 424, C-H in C (methane) 438
  formed: C-C in CC(O)C=CCC(=O)O 295, C-H in C#CC (propyne) 558

CC(=O)C(O)C=CC=O + C (methane) → CC=O (acetaldehyde) + C=CC(O)C(C)=O: ΔH 26 kJ/mol
  broken: C-C in CC(=O)C(O)C=CC=O 407, C-H in C (methane) 438
  formed: C-C in CC=O (acetaldehyde) 353, C-H in C=CC(O)C(C)=O 466